## Calculated bond lengths and angles (isolated molecules, atoms numbered as in the SMILES, hydrogens last)

### CC(=O)c1ccccc1O[C@H]1NCO[C@@H]1CO

bond	length (Å)
C1-C2	1.506
C2=O3	1.216
C2-C4	1.503
C4:C5	1.396
C5:C6	1.385
C6:C7	1.389
C7:C8	1.389
C8:C9	1.395
C9-O10	1.366
O10-C11	1.412
C11-N12	1.451
N12-C13	1.448
C13-O14	1.422
O14-C15	1.424
C15-C16	1.509
C16-O17	1.409
C9:C4	1.404
C15-C11	1.545

angle	value (degrees)
C1-C2-O3	119.9
C1-C2-C4	121.2
O3-C2-C4	118.8
C2-C4-C5	116.1
C2-C4-C9	125.5
C5-C4-C9	118.5
C4-C5-C6	121.7
C5-C6-C7	119.1
C6-C7-C8	120.6
C7-C8-C9	120.0
C8-C9-O10	122.9
C8-C9-C4	120.1
O10-C9-C4	117.0
C9-O10-C11	118.8

### O[C@H]1NCCC[C@H]1Br

bond	length (Å)
O1-C2	1.395
C2-N3	1.446
N3-C4	1.461
C4-C5	1.519
C5-C6	1.523
C6-C7	1.519
C7-Br8	1.959
C7-C2	1.525

angle	value (degrees)
O1-C2-N3	110.1
O1-C2-C7	113.5
N3-C2-C7	110.1
C2-N3-C4	112.6
N3-C4-C5	109.4
C4-C5-C6	109.9
C5-C6-C7	111.6
C6-C7-Br8	110.4
C6-C7-C2	111.2
Br8-C7-C2	109.9

### O[C@H]1NCCC[C@@H]1Br

bond	length (Å)
O1-C2	1.413
C2-N3	1.444
N3-C4	1.466
C4-C5	1.523
C5-C6	1.524
C6-C7	1.517
C7-Br8	1.960
C7-C2	1.530

angle	value (degrees)
O1-C2-N3	109.6
O1-C2-C7	104.5
N3-C2-C7	115.1
C2-N3-C4	113.9
N3-C4-C5	113.6
C4-C5-C6	109.9
C5-C6-C7	111.5
C6-C7-Br8	110.5
C6-C7-C2	112.2
Br8-C7-C2	107.7

### OCC(CO)CCl

bond	length (Å)
O1-C2	1.414
C2-C3	1.530
C3-C4	1.517
C4-O5	1.430
C3-C6	1.519
C6-Cl7	1.791

angle	value (degrees)
O1-C2-C3	113.4
C2-C3-C4	111.8
C2-C3-C6	109.8
C4-C3-C6	112.4
C3-C4-O5	108.3
C3-C6-Cl7	111.4

### C=C[C@H](O/C=C/C(=O)O)C(=O)O

bond	length (Å)
C1=C2	1.329
C2-C3	1.502
C3-O4	1.418
O4-C5	1.340
C5=C6	1.341
C6-C7	1.465
C7=O8	1.207
C7-O9	1.353
C3-C10	1.520
C10=O11	1.196
C10-O12	1.346

angle	value (degrees)
C1-C2-C3	123.3
C2-C3-O4	111.9
C2-C3-C10	109.1
O4-C3-C10	105.9
C3-O4-C5	117.2
O4-C5-C6	128.3
C5-C6-C7	117.6
C6-C7-O8	126.7
C6-C7-O9	111.1
O8-C7-O9	122.2
C3-C10-O11	125.8
C3-C10-O12	109.9
O11-C10-O12	124.3

### C=C[C@H](O/C=C\C(=O)O)C(=O)O

bond	length (Å)
C1=C2	1.330
C2-C3	1.491
C3-O4	1.432
O4-C5	1.340
C5=C6	1.339
C6-C7	1.467
C7=O8	1.211
C7-O9	1.346
C3-C10	1.535
C10=O11	1.199
C10-O12	1.329

angle	value (degrees)
C1-C2-C3	122.6
C2-C3-O4	111.0
C2-C3-C10	112.9
O4-C3-C10	106.0
C3-O4-C5	117.9
O4-C5-C6	120.8
C5-C6-C7	122.1
C6-C7-O8	127.0
C6-C7-O9	111.2
O8-C7-O9	121.8
C3-C10-O11	120.6
C3-C10-O12	116.3
O11-C10-O12	123.1